Computed proton affinities (gas phase, 298.15 K, ±2 kJ/mol)

NCC(=O)CC(=O)O

| ion formed | atom | proton affinity (kJ/mol) |
| --- | --- | --- |
| [NH3+]CC(=O)CC(=O)O | N | 917.6 |

O=CC=CCO

| ion formed | atom | proton affinity (kJ/mol) |
| --- | --- | --- |
| OCC=CC=[OH+] | O | 853.1 |

CC(=O)OC(C)CCN

| ion formed | atom | proton affinity (kJ/mol) |
| --- | --- | --- |
| CC(=O)OC(C)CC[NH3+] | N | 965.0 |

CC(=O)CCCC(C)C

| ion formed | atom | proton affinity (kJ/mol) |
| --- | --- | --- |
| CC(=[OH+])CCCC(C)C | O | 838.7 |